**Reaction energies (computed, isolated molecules, 298.15 K, ±0.04 eV)**

| reaction | type | reaction enthalpy (eV) | Gibbs energy of reaction (eV) | log10 K |
| --- | --- | --- | --- | --- |
| O=C(O)c1cccc2ccc(Cl)cc12 + ClCl = O=C(O)c1cc(Cl)cc2ccc(Cl)cc12 + Cl | chlorination of the aromatic ring | -1.237 | -1.216 | 20.6 |